## Heats of reaction (computed, isolated molecules, 298.15 K, ±0.019 to 0.04 eV)

| reaction | heat of reaction (eV) |
| --- | --- |
| C#Cc1nc(C)cs1 + toluene, Cc1ccccc1 ⇌ C#Cc1nc(Cc2ccccc2)cs1 + methane, C | -0.092 |
| C#Cc1nc(Cc2ccccc2[N+](=O)[O-])cs1 + water, O ⇌ C#Cc1nc(Cc2ccccc2)cs1 + nitric acid, O[N+](=O)[O-] | 1.271 |
| ONc1c(O)nnnc1C#CCC(O)Cl + hydrogen chloride, Cl ⇌ OCCC#Cc1nnnc(O)c1NO + chlorine, ClCl | 1.468 |
| C=CC#Cc1nnnc(O)c1NO + water, O ⇌ OCCC#Cc1nnnc(O)c1NO | -0.448 |
| CS(=O)CCCl ⇌ C=CS(C)=O + hydrogen chloride, Cl | 0.644 |
| CC(Br)S(C)=O ⇌ C=CS(C)=O + hydrogen bromide, Br | 0.814 |
| COC(O)CCC(CNC(C)=O)[N+](=O)[O-] ⇌ CC(=O)NCC(CCC=O)[N+](=O)[O-] + methanol, CO | 0.487 |
| CC(=O)NCC(N)CCC=O + 2 water, O ⇌ CC(=O)NCC(CCC=O)[N+](=O)[O-] + 3 hydrogen, [H][H] | 4.393 |
| COC(=O)c1cc(NCCl)ccc1Cl + hydrogen chloride, Cl ⇌ COC(=O)c1cccc(NCCl)c1 + chlorine, ClCl | 1.026 |
| methyl formate, COC=O + Cc1cccc(NCCl)c1 ⇌ COC(=O)c1cccc(NCCl)c1 + methane, C | -0.427 |
| COc1c(CO)cc([N+](=O)[O-])cc1C(F)F + water, O ⇌ COc1c(CO)cccc1C(F)F + nitric acid, O[N+](=O)[O-] | 1.268 |
| methanol, CO + COc1c(C)cccc1C(F)F ⇌ COc1c(CO)cccc1C(F)F + methane, C | -0.192 |